**Computed reaction enthalpies from bond strengths (isolated molecules, 298.15 K, bond dissociation enthalpies in kJ/mol, machine-learned potential, ±2 kJ/mol)**

CC(CN(C)C)S(C)(=O)=O + hydrogen chloride, Cl -> chloromethane, CCl + CN(C)CCS(C)(=O)=O
Broken: C-C in CC(CN(C)C)S(C)(=O)=O 380.8, Cl-H in hydrogen chloride, Cl 431.1
Formed: C-Cl in chloromethane, CCl 349.7, C-H in CN(C)CCS(C)(=O)=O 423.8
ΔH = 811.9 - 773.5 = 38.4 kJ/mol

NCN1CCN(N)CC1 + chlorine, ClCl -> NN1CCN(CCl)CC1 + NCl
Broken: C-N in NCN1CCN(N)CC1 338.2, Cl-Cl in chlorine, ClCl 242.0
Formed: C-Cl in NN1CCN(CCl)CC1 331.8, N-Cl in NCl 256.4
ΔH = 580.2 - 588.2 = -8.0 kJ/mol